# Calculated conformers (gas phase, atoms numbered as in the SMILES, hydrogens last, ±0.4 kJ/mol)

## C[Si](C)(C)O/C=C\c1ccc(C#N)cc1

conformer: shape | relative energy (kJ/mol)
1: C1-Si2-O5-C6 57°; Si2-O5-C6-C7 178°; C6-C7-C8-C9 0° | 0.0
2: C1-Si2-O5-C6 -178°; Si2-O5-C6-C7 -172°; C6-C7-C8-C9 -1° | 0.0
3: C1-Si2-O5-C6 171°; Si2-O5-C6-C7 115°; C6-C7-C8-C9 -166° | 3.1

## C[Si](C)(C)O/C=C/c1ccc(Cl)cc1

1: C1-Si2-O5-C6 -62°; Si2-O5-C6-C7 -179°; C6-C7-C8-C9 163° | 0.0
2: C1-Si2-O5-C6 -66°; Si2-O5-C6-C7 157°; C6-C7-C8-C9 -23° | 0.2
3: C1-Si2-O5-C6 -173°; Si2-O5-C6-C7 -14°; C6-C7-C8-C9 156° | 0.7

## C[Si](C)(C)O/C=C\c1ccc(F)cc1

1: C1-Si2-O5-C6 -58°; Si2-O5-C6-C7 -177°; C6-C7-C8-C9 -1° | 0.0
2: C1-Si2-O5-C6 -168°; Si2-O5-C6-C7 -159°; C6-C7-C8-C9 -3° | 0.6
3: C1-Si2-O5-C6 -63°; Si2-O5-C6-C7 -103°; C6-C7-C8-C9 -22° | 2.1

## C[Si](C)(C)O/C=C\c1ccc(N)cc1

1: C1-Si2-O5-C6 -178°; Si2-O5-C6-C7 -170°; C6-C7-C8-C9 -2°; C10-C11-N12-H28 -156° | 0.0
2: C1-Si2-O5-C6 175°; Si2-O5-C6-C7 156°; C6-C7-C8-C9 -176°; C10-C11-N12-H28 -156° | 0.2
3: C1-Si2-O5-C6 -55°; Si2-O5-C6-C7 -152°; C6-C7-C8-C9 175°; C10-C11-N12-H28 27° | 0.4
4: C1-Si2-O5-C6 61°; Si2-O5-C6-C7 109°; C6-C7-C8-C9 -166°; C10-C11-N12-H28 -155° | 0.7
5: C1-Si2-O5-C6 -57°; Si2-O5-C6-C7 -133°; C6-C7-C8-C9 171°; C10-C11-N12-H28 -156° | 1.0

## C[Si](C)(C)O/C=C\c1ccc([N+](=O)[O-])cc1

1: C1-Si2-O5-C6 179°; Si2-O5-C6-C7 178°; C6-C7-C8-C9 -179°; C10-C11-N12-O13 0° | 0.0
2: C1-Si2-O5-C6 -178°; Si2-O5-C6-C7 -170°; C6-C7-C8-C9 175°; C10-C11-N12-O13 -2° | 0.2
3: C1-Si2-O5-C6 -51°; Si2-O5-C6-C7 -166°; C6-C7-C8-C9 -3°; C10-C11-N12-O13 0° | 0.3
4: C1-Si2-O5-C6 49°; Si2-O5-C6-C7 164°; C6-C7-C8-C9 3°; C10-C11-N12-O13 180° | 0.5

## C[Si](C)(C)O/C=C/c1ccco1

1: C1-Si2-O5-C6 -61°; Si2-O5-C6-C7 177°; C6-C7-C8-C9 180° | 0.0
2: C1-Si2-O5-C6 -61°; Si2-O5-C6-C7 0°; C6-C7-C8-C9 -180° | 1.8
3: C1-Si2-O5-C6 -180°; Si2-O5-C6-C7 0°; C6-C7-C8-C9 -1° | 7.2